Reaction thermochemistry (calculated, gas phase, 298.15 K, ±3 kJ/mol):

reaction: ΔH (kJ/mol)
C#CCCCCCOC + [H][H] (hydrogen) = C=CCCCCCOC: -166
C#CCCCCCOC + ClCl (chlorine) = C#CCC(Cl)CCCOC + Cl (hydrogen chloride): -132
C#CCCCCCOC + C (methane) = C#CC (propyne) + CCCCCOC: 10
C#CCCCCCOC + ClCl (chlorine) = C#CCCCCC(Cl)OC + Cl (hydrogen chloride): -147